## Electron affinities of radicals, computed (isolated molecules, 298.15 K, machine-learned potential, ±1.9 kJ/mol)

| radical | anion | electron affinity (kJ/mol) |
| --- | --- | --- |
| N#Cc1nc(C[O])cs1 | N#Cc1nc(C[O-])cs1 | 257 |
| N#Cc1nc([NH])cs1 | N#Cc1nc([NH-])cs1 | 218 |
| [NH]C(=O)c1cscn1 | [NH-]C(=O)c1cscn1 | 293 |
| [NH]C(=O)c1nc(F)cs1 | [NH-]C(=O)c1nc(F)cs1 | 336 |
| [NH]C(=O)c1nccs1 | [NH-]C(=O)c1nccs1 | 314 |
| [NH]Cc1csc(CO)n1 | [NH-]Cc1csc(CO)n1 | 107 |
| NCc1csc(C[O])n1 | NCc1csc(C[O-])n1 | 248 |
| [NH]Cc1csc(Cl)n1 | [NH-]Cc1csc(Cl)n1 | 104 |
| [NH]Cc1csc(N)n1 | [NH-]Cc1csc(N)n1 | 82 |
| [NH]c1nc(CN)cs1 | [NH-]c1nc(CN)cs1 | 211 |
| [NH]Cc1csc(O)n1 | [NH-]Cc1csc(O)n1 | 94 |
| NCc1csc([O])n1 | NCc1csc([O-])n1 | 262 |